Calculated proton affinities (gas phase, 298.15 K, ±0.02 eV):

COS(=O)(=O)OCc1ccco1

ion formed: atom, proton affinity (eV)
COS(=O)(=[OH+])OCc1ccco1: O, 8.365
C[OH+]S(=O)(=O)OCc1ccco1: O, 7.879
COS(=O)(=O)[OH+]Cc1ccco1: O, 7.712

COS(=O)(=O)OCc1cccs1

COS(=O)(=[OH+])OCc1cccs1: O, 8.301
C[OH+]S(=O)(=O)OCc1cccs1: O, 7.805
COS(=O)(=O)[OH+]Cc1cccs1: O, 7.639

COS(=O)(=O)OCc1ccncc1

COS(=O)(=O)OCc1cc[nH+]cc1: N, 9.706
COS(=O)(=[OH+])OCc1ccncc1: O, 8.084
C[OH+]S(=O)(=O)OCc1ccncc1: O, 7.600
COS(=O)(=O)[OH+]Cc1ccncc1: O, 7.479

COc1ccc(COS(=O)(=O)OC)cc1

COc1ccc(COS(=O)(=[OH+])OC)cc1: O, 8.452
COS(=O)(=O)OCc1ccc([OH+]C)cc1: O, 8.031
COc1ccc(COS(=O)(=O)[OH+]C)cc1: O, 7.989

C#CCOS(C)(=O)=O

C#CCOS(C)(=O)=[OH+]: O, 8.282
C#CC[OH+]S(C)(=O)=O: O, 7.587

C=C(C)COS(C)(=O)=O

C=C(C)COS(C)(=O)=[OH+]: O, 8.447
C=C(C)C[OH+]S(C)(=O)=O: O, 7.790

C=CCOS(C)(=O)=O

C=CCOS(C)(=O)=[OH+]: O, 8.390
C=CC[OH+]S(C)(=O)=O: O, 7.757

CC#CCOS(C)(=O)=O

CC#CCOS(C)(=O)=[OH+]: O, 8.470
CC#CC[OH+]S(C)(=O)=O: O, 7.780

CC(=O)OCOS(C)(=O)=O

CC(=[OH+])OCOS(C)(=O)=O: O, 8.671
CC(=O)OCOS(C)(=O)=[OH+]: O, 8.606
CC(=O)[OH+]COS(C)(=O)=O: O, 7.927

CC(C)(C)COS(C)(=O)=O

CC(C)(C)COS(C)(=O)=[OH+]: O, 8.389
CC(C)(C)C[OH+]S(C)(=O)=O: O, 7.841

CC(C)COS(C)(=O)=O

CC(C)COS(C)(=O)=[OH+]: O, 8.364
CC(C)C[OH+]S(C)(=O)=O: O, 7.789

CCCOS(C)(=O)=O

CCCOS(C)(=O)=[OH+]: O, 8.336
CCC[OH+]S(C)(=O)=O: O, 7.748